Proton affinities (calculated, gas phase, 298.15 K, machine-learned potential, ±0.6 kcal/mol)

**COC1CCN(Cl)C1**

ion formed: atom | proton affinity (kcal/mol)
- COC1CC[NH+](Cl)C1: N | 216.5
- C[OH+]C1CCN(Cl)C1: O | 198.5

**CC(C)COC(=O)c1cccc(C(=O)O)c1**

- CC(C)COC(=[OH+])c1cccc(C(=O)O)c1: O | 203.9
- CC(C)COC(=O)c1cccc(C(O)=[OH+])c1: O | 197.9
- CC(C)C[OH+]C(=O)c1cccc(C(=O)O)c1: O | 185.1

**O=CC1CCN(C=O)C(=O)C1**

- O=CC1CCN(C=O)C(=[OH+])C1: O | 209.2
- O=CC1CCN(C=[OH+])C(=O)C1: O | 206.8
- O=CN1CCC(C=[OH+])CC1=O: O | 189.1

**CC(=O)CC(=O)c1cccc(CO)c1**

- CC(=O)CC(=[OH+])c1cccc(CO)c1: O | 216.8
- CC(=O)CC(=O)c1cccc(C[OH2+])c1: O | 200.8